# Computed electron affinities of radicals (gas phase, 298.15 K, ±0.03 eV)

radical: anion; electron affinity (eV)
Fc1cccc([N]CC(F)(F)F)c1: Fc1cccc([N-]CC(F)(F)F)c1; 2.359
O=S(=O)([N]c1nnn[nH]1)c1ncc(O)nc1Cl: O=S(=O)([N-]c1nnn[nH]1)c1ncc(O)nc1Cl; 4.303
O=S(=O)(NC1=NN=N[N]1)c1ncc(O)nc1Cl: O=S(=O)(Nc1nnn[n-]1)c1ncc(O)nc1Cl; 4.187
[O]c1cnc(S(=O)(=O)Nc2nnn[nH]2)c(Cl)n1: O=S(=O)(Nc1nnn[nH]1)c1ncc([O-])nc1Cl; 4.593